Computed tautomers (isolated molecules, 298.15 K, ±0.014 to 0.03 eV)

tautomer A,tautomer B,ΔH (A to B) (eV),ΔG (A to B) (eV)
COC(=O)c1ccc(C(C)C)cn1,COC(=O)C1C=CC(=C(C)C)C=N1,1.210,1.171
COC(=O)c1ccc(C(C)C)cn1,COC(O)=c1ccc(=C(C)C)cn1,1.476,1.431
CC(=O)OC(CC#N)Cc1ccc(N)cc1,C=C(O)OC(CC#N)Cc1ccc(N)cc1,1.170,1.195
CNc1cccc(C(=O)Nc2c[nH]cn2)c1,CNc1cccc(C(=O)Nc2cnc[nH]2)c1,0.097,0.098
CNc1cccc(C(=O)Nc2c[nH]cn2)c1,CNc1cccc(C(O)=Nc2cnc[nH]2)c1,0.558,0.560
CNc1cccc(C(=O)Nc2c[nH]cn2)c1,CNc1cccc(C(O)=Nc2c[nH]cn2)c1,0.248,0.267
C=CCC=CC=NCC(C)=O,C=CCC=CC=NC=C(C)O,0.010,0.045
C=CCC=CC=NCC(C)=O,C=CCCC=CN=CC(C)=O,-0.024,-0.028
C=CCC=CC=NCC(C)=O,C=CCC=CC=NCC(=C)O,0.445,0.487
C=CCC=CC=NCC(C)=O,C=CCCC=CN=CC(=C)O,0.197,0.238
CCNS(=O)(=O)C[N+](=O)[O-],CCNS(=O)(=O)C=[N+]([O-])O,0.526,0.524
CC(=O)OC1CO1,C=C(O)OC1CO1,1.069,1.103